# Reaction enthalpies from bond strengths, computed (isolated molecules, 298.15 K, bond dissociation enthalpies in kcal/mol, machine-learned potential, ±0.5 kcal/mol)

OC(CCl)CC(F)(F)F + N -> NC(O)CC(F)(F)F + CCl: ΔH 5.1 kcal/mol
  broken: C-C in OC(CCl)CC(F)(F)F 85.4, N-H in N 107.2
  formed: C-N in NC(O)CC(F)(F)F 88.4, C-H in CCl 99.1